Conformers (computed, gas phase, atoms numbered as in the SMILES, hydrogens last, from a machine-learned potential, ±0.1 kcal/mol)

SCc1ccc(Cl)cc1:

| conformer | shape | relative energy (kcal/mol) |
| --- | --- | --- |
| 1 | H10-S1-C2-C3 55°; S1-C2-C3-C4 -109° | 0.00 |
| 2 | H10-S1-C2-C3 -180°; S1-C2-C3-C4 -88° | 0.55 |

C=C(C)CC(=O)C1CC1:

| conformer | shape | relative energy (kcal/mol) |
| --- | --- | --- |
| 1 | C1-C2-C4-C5 -118°; C2-C4-C5-O6 -117°; C4-C5-C7-C8 148° | 0.00 |
| 2 | C1-C2-C4-C5 -113°; C2-C4-C5-O6 3°; C4-C5-C7-C8 147° | 0.46 |
| 3 | C1-C2-C4-C5 13°; C2-C4-C5-O6 -109°; C4-C5-C7-C8 144° | 1.00 |